**Tautomers, computed (isolated molecules, 298.15 K, ±0.013 to 0.03 eV)**

tautomer A: tautomer B, ΔH (A to B) (eV), ΔG (A to B) (eV)
- CS(=O)(=O)C=C(O)c1cccc(CN)c1: CS(=O)(=O)CC(=O)c1cccc(CN)c1, -0.165, -0.178
- C=C(C=CC(=N)O)c1ccncc1: C=C(C=CC(N)=O)c1ccncc1, -0.473, -0.514
- N=C(O)CCc1cccc(C=O)c1: NC(=O)CCc1cccc(C=O)c1, -0.531, -0.549
- NC(O)=CCc1cccc(C=O)c1: NC(=O)CCc1cccc(C=O)c1, -1.056, -1.064
- Cc1ccc(C)c(C(=N)O)c1: Cc1ccc(C)c(C(N)=O)c1, -0.515, -0.536
- C=C(O)OC1CC(S)CO1: CC(=O)OC1CC(S)CO1, -1.070, -1.099
- CC(C)N1CCC(=C(O)O)CC1: CC(C)N1CCC(C(=O)O)CC1, -1.119, -1.092
- CCc1cccc(N=C(O)C=C(O)OC)c1: CCc1cccc(NC(=O)CC(=O)OC)c1, -1.009, -1.060
- CCc1cccc(NC(O)=CC(=O)OC)c1: CCc1cccc(NC(=O)CC(=O)OC)c1, -0.371, -0.401
- CCc1cccc(N=C(O)CC(=O)OC)c1: CCc1cccc(NC(=O)CC(=O)OC)c1, -0.563, -0.569
- CCc1cccc(NC(=O)C=C(O)OC)c1: CCc1cccc(NC(=O)CC(=O)OC)c1, -0.474, -0.505
- N=c1cn[nH][nH]1: Nc1cnn[nH]1, -0.856, -0.883
- Nc1cn[nH]n1: Nc1cnn[nH]1, 0.264, 0.251
- Nc1c[nH]nn1: Nc1cnn[nH]1, 0.085, 0.075